A distorted molecule, calculated positions (Å), displacements from the relaxed shape (Å), forces (kcal/mol/Å, ±0.2) and work on the way back, half of force times distance (kcal/mol). Atoms in the order of the SMILES, hydrogens last

OB(O)[C@H](O)CCCl

16
positions, displacements, forces, work
O 0.673 2.077 1.174 0.000 0.000 0.000 63.7 -69.9 78.4 0.0
B -0.287 1.389 0.507 0.000 0.000 0.000 8.9 -3.8 9.2 0.0
O -1.077 2.013 -0.406 0.000 0.000 0.000 -1.5 1.2 -1.8 0.0
C -0.506 -0.160 0.771 0.000 0.000 0.000 -1.4 0.6 -1.6 0.0
O 0.538 -0.560 1.675 0.000 0.000 0.000 0.7 -1.1 0.8 0.0
C -0.514 -1.007 -0.500 0.000 0.000 0.000 0.9 0.2 1.0 0.0
C 0.764 -0.841 -1.295 0.000 0.000 0.000 0.0 0.2 -0.1 0.0
Cl 0.761 -1.906 -2.729 0.000 0.000 0.000 0.1 -0.2 -0.2 0.0
H 1.280 1.306 1.950 0.139 -0.178 0.179 -71.7 73.4 -86.7 19.3
H -0.873 2.947 -0.482 0.000 0.000 0.000 0.0 0.0 0.0 0.0
H -1.480 -0.284 1.259 0.000 0.000 0.000 0.3 -0.3 0.6 0.0
H 0.360 -1.450 1.984 0.000 0.000 0.000 0.4 0.2 0.5 0.0
H -1.366 -0.712 -1.112 0.000 0.000 0.000 -0.2 0.2 0.0 0.0
H -0.645 -2.061 -0.244 0.000 0.000 0.000 0.0 -0.7 -0.2 0.0
H 1.638 -1.104 -0.708 0.000 0.000 0.000 -0.1 0.1 0.0 0.0
H 0.872 0.176 -1.665 0.000 0.000 0.000 0.0 -0.1 0.1 0.0

Sum of the work: 19.3 kcal/mol. Energy above the relaxed shape: 26.6 kcal/mol